## Proton affinities (calculated, isolated molecules, 298.15 K, ±0.5 kcal/mol)

### FC(F)(F)c1ccc(S)s1

ion formed,atom,proton affinity (kcal/mol)
FC(F)(F)c1ccc([SH2+])s1,S,177.8

### O=Cc1ccc2nc(S)[nH]c2c1

ion formed,atom,proton affinity (kcal/mol)
O=Cc1ccc2[nH+]c(S)[nH]c2c1,N,220.2
[OH+]=Cc1ccc2nc(S)[nH]c2c1,O,210.2
O=Cc1ccc2nc([SH2+])[nH]c2c1,S,174.4

### CN(C)N1CC1

ion formed,atom,proton affinity (kcal/mol)
C[NH+](C)N1CC1,N,223.5
CN(C)[NH+]1CC1,N,222.5